Calculated conformers (gas phase, atoms numbered as in the SMILES, hydrogens last, ±0.4 kJ/mol):

CC(=O)C/C=C(/C)C1CC1

conformer	shape	ΔE (kJ/mol)
1	C1-C2-C4-C5 -79°; C2-C4-C5-C6 103°; C5-C6-C8-C9 136°	0.00
2	C1-C2-C4-C5 -56°; C2-C4-C5-C6 -108°; C5-C6-C8-C9 118°	3.10
3	C1-C2-C4-C5 79°; C2-C4-C5-C6 -108°; C5-C6-C8-C9 -54°	3.24
4	C1-C2-C4-C5 -69°; C2-C4-C5-C6 -82°; C5-C6-C8-C9 -67°	6.02

CC(=O)C/C=C(/C)[C@H]1CO1

conformer	shape	ΔE (kJ/mol)
1	C1-C2-C4-C5 -164°; C2-C4-C5-C6 74°; C5-C6-C8-C9 -81°	0.00
2	C1-C2-C4-C5 -89°; C2-C4-C5-C6 117°; C5-C6-C8-C9 -104°	5.53
3	C1-C2-C4-C5 174°; C2-C4-C5-C6 -131°; C5-C6-C8-C9 -96°	7.02
4	C1-C2-C4-C5 180°; C2-C4-C5-C6 -136°; C5-C6-C8-C9 -96°	7.12
5	C1-C2-C4-C5 76°; C2-C4-C5-C6 83°; C5-C6-C8-C9 80°	9.22

CC(=O)C/C=C(\C)[C@H]1CO1

conformer	shape	ΔE (kJ/mol)
1	C1-C2-C4-C5 -72°; C2-C4-C5-C6 -81°; C5-C6-C8-C9 -75°	0.00
2	C1-C2-C4-C5 68°; C2-C4-C5-C6 81°; C5-C6-C8-C9 -71°	0.05
3	C1-C2-C4-C5 78°; C2-C4-C5-C6 -103°; C5-C6-C8-C9 -71°	1.98
4	C1-C2-C4-C5 -75°; C2-C4-C5-C6 106°; C5-C6-C8-C9 -72°	2.27
5	C1-C2-C4-C5 -170°; C2-C4-C5-C6 -105°; C5-C6-C8-C9 -67°	2.71

CC(=O)C/C=C(/C)CC#N

conformer	shape	ΔE (kJ/mol)
1	C1-C2-C4-C5 171°; C2-C4-C5-C6 -53°; C5-C6-C8-C9 -36°	0.00
2	C1-C2-C4-C5 -78°; C2-C4-C5-C6 -79°; C5-C6-C8-C9 -118°	0.43
3	C1-C2-C4-C5 -159°; C2-C4-C5-C6 -73°; C5-C6-C8-C9 -124°	1.59
4	C1-C2-C4-C5 -69°; C2-C4-C5-C6 -72°; C5-C6-C8-C9 121°	2.38